Proton affinities of Cc1n[nH]nc1CNc1ccnc(C(F)(F)F)c1 (calculated, isolated molecules, 298.15 K, ±3 kJ/mol)

ion formed: atom; proton affinity (kJ/mol)
Cc1n[nH]nc1CNc1cc[nH+]c(C(F)(F)F)c1: N; 964
Cc1n[nH]nc1C[NH2+]c1ccnc(C(F)(F)F)c1: N; 864
Cc1n[nH][nH+]c1CNc1ccnc(C(F)(F)F)c1: N; 855
Cc1[nH+][nH]nc1CNc1ccnc(C(F)(F)F)c1: N; 849